**Reaction enthalpies from bond strengths (calculated, gas phase, 298.15 K, bond dissociation enthalpies in kcal/mol, from a machine-learned potential, ±0.6 kcal/mol)**

C=CC(C#N)OC(C)=O + hydrogen peroxide (OO) -> CC(=O)OC(O)C#N + vinyl alcohol (C=CO); broken C-C in C=CC(C#N)OC(C)=O 90.9, O-O in hydrogen peroxide (OO) 50.1; formed C-O in CC(=O)OC(O)C#N 89.4, C-O in vinyl alcohol (C=CO) 109.7; ΔH 141.0 - 199.1 = -58.1 kcal/mol

C=CC(C)OC(=O)Cc1ccc(C(F)(F)F)cc1 + hydrogen chloride (Cl) -> C=CC(C)OC(=O)Cc1ccc(C(F)(F)F)c(Cl)c1 + hydrogen ([H][H]); broken C-H in C=CC(C)OC(=O)Cc1ccc(C(F)(F)F)cc1 114.0, Cl-H in hydrogen chloride (Cl) 103.0; formed C-Cl in C=CC(C)OC(=O)Cc1ccc(C(F)(F)F)c(Cl)c1 95.1, H-H in hydrogen ([H][H]) 104.1; ΔH 217.0 - 199.2 = 17.8 kcal/mol